Conformers, computed (gas phase, atoms numbered as in the SMILES, hydrogens last, from a machine-learned potential, ±0.4 kJ/mol)

**COc1ccc(CN(C)C(C)=O)cc1**

conformer: shape, energy above the lowest (kJ/mol)
1: C1-O2-C3-C4 0°; C5-C6-C7-N8 74°; C6-C7-N8-C9 73°; C7-N8-C10-C11 177°, 0.00
2: C1-O2-C3-C4 0°; C5-C6-C7-N8 -108°; C6-C7-N8-C9 70°; C7-N8-C10-C11 175°, 0.04
3: C1-O2-C3-C4 1°; C5-C6-C7-N8 116°; C6-C7-N8-C9 -72°; C7-N8-C10-C11 -178°, 0.15
4: C1-O2-C3-C4 1°; C5-C6-C7-N8 113°; C6-C7-N8-C9 -74°; C7-N8-C10-C11 180°, 0.17

**C=C(C)CC(=O)OC(=O)C[N+](=O)[O-]**

1: C1-C2-C4-C5 -115°; C2-C4-C5-O6 -131°; C4-C5-O7-C8 48°; C5-O7-C8-O9 20°; O7-C8-C10-N11 -180°, 0.00
2: C1-C2-C4-C5 -113°; C2-C4-C5-O6 8°; C4-C5-O7-C8 161°; C5-O7-C8-O9 161°; O7-C8-C10-N11 -43°, 1.57
3: C1-C2-C4-C5 113°; C2-C4-C5-O6 -7°; C4-C5-O7-C8 160°; C5-O7-C8-O9 161°; O7-C8-C10-N11 -44°, 2.80
4: C1-C2-C4-C5 99°; C2-C4-C5-O6 94°; C4-C5-O7-C8 169°; C5-O7-C8-O9 123°; O7-C8-C10-N11 -38°, 4.01
5: C1-C2-C4-C5 -112°; C2-C4-C5-O6 5°; C4-C5-O7-C8 -165°; C5-O7-C8-O9 -130°; O7-C8-C10-N11 46°, 4.23

**C#CN1C[C@H](Oc2cnncn2)C[C@](Cl)(C(=C)[Si](C)(CC)CC)C1**

1: C4-C5-O6-C7 82°; C5-O6-C7-C8 179°; C13-C14-C16-C17 147°; C14-C16-Si18-C19 -172°; C16-Si18-C20-C21 49°, 0.00
2: C4-C5-O6-C7 162°; C5-O6-C7-C8 179°; C13-C14-C16-C17 -138°; C14-C16-Si18-C19 -72°; C16-Si18-C20-C21 -176°, 1.40
3: C4-C5-O6-C7 82°; C5-O6-C7-C8 178°; C13-C14-C16-C17 -111°; C14-C16-Si18-C19 -31°; C16-Si18-C20-C21 -179°, 1.75
4: C4-C5-O6-C7 160°; C5-O6-C7-C8 179°; C13-C14-C16-C17 -113°; C14-C16-Si18-C19 -163°; C16-Si18-C20-C21 47°, 2.10
5: C4-C5-O6-C7 160°; C5-O6-C7-C8 -179°; C13-C14-C16-C17 -11°; C14-C16-Si18-C19 -91°; C16-Si18-C20-C21 -52°, 7.89

**C#CN1C[C@H](Oc2cnncn2)C[C@@](Cl)(C(=C)[Si](C)(CC)CC)C1**

1: C4-C5-O6-C7 85°; C5-O6-C7-C8 178°; C13-C14-C16-C17 132°; C14-C16-Si18-C19 -39°; C16-Si18-C20-C21 63°, 0.00
2: C4-C5-O6-C7 166°; C5-O6-C7-C8 175°; C13-C14-C16-C17 13°; C14-C16-Si18-C19 91°; C16-Si18-C20-C21 64°, 11.55
3: C4-C5-O6-C7 164°; C5-O6-C7-C8 176°; C13-C14-C16-C17 -92°; C14-C16-Si18-C19 -50°; C16-Si18-C20-C21 180°, 17.28
4: C4-C5-O6-C7 77°; C5-O6-C7-C8 -180°; C13-C14-C16-C17 -19°; C14-C16-Si18-C19 -67°; C16-Si18-C20-C21 68°, 18.41
5: C4-C5-O6-C7 165°; C5-O6-C7-C8 176°; C13-C14-C16-C17 4°; C14-C16-Si18-C19 -113°; C16-Si18-C20-C21 -151°, 21.50

**CO/C(=C/C1CC1)c1c(B(O)O)cccc1[N+](=O)[O-]**

1: C1-O2-C3-C4 3°; C3-C4-C5-C6 121°; O2-C3-C8-C9 -71°; C8-C9-B10-O11 159°; C9-B10-O11-H29 177°, 0.00
2: C1-O2-C3-C4 7°; C3-C4-C5-C6 132°; O2-C3-C8-C9 -76°; C8-C9-B10-O11 -145°; C9-B10-O11-H29 8°, 9.60
3: C1-O2-C3-C4 -2°; C3-C4-C5-C6 123°; O2-C3-C8-C9 -62°; C8-C9-B10-O11 142°; C9-B10-O11-H29 -8°, 12.00
4: C1-O2-C3-C4 6°; C3-C4-C5-C6 163°; O2-C3-C8-C9 47°; C8-C9-B10-O11 -121°; C9-B10-O11-H29 10°, 12.50

**C[C@H]1C[C@H](Cc2ccccc2)OC1=O**

1: C3-C4-C5-C6 -52°; C4-C5-C6-C7 98°, 0.00
2: C3-C4-C5-C6 70°; C4-C5-C6-C7 73°, 5.19
3: C3-C4-C5-C6 66°; C4-C5-C6-C7 -100°, 6.80
4: C3-C4-C5-C6 -52°; C4-C5-C6-C7 -74°, 6.97
5: C3-C4-C5-C6 174°; C4-C5-C6-C7 -102°, 9.34